Computed conformers (gas phase, atoms numbered as in the SMILES, hydrogens last, ±0.004 eV)

**CC[C@H]1CC[C@H](c2ccc(C)cc2)CC1**

conformer,shape,energy above the lowest (eV)
1,C1-C2-C3-C4 63°; C5-C6-C7-C8 -62°; C2 on C3 equatorial; C7 on C6 equatorial,0.000
2,C1-C2-C3-C4 -63°; C5-C6-C7-C8 119°; C2 on C3 equatorial; C7 on C6 equatorial,0.037
3,C1-C2-C3-C4 178°; C5-C6-C7-C8 -67°,0.296
4,C1-C2-C3-C4 71°; C5-C6-C7-C8 140°,0.303
5,C1-C2-C3-C4 58°; C5-C6-C7-C8 115°,0.319

**CN(C)[C@H]1CC[C@@H]([C@@H]2CO2)CC1**

conformer,shape,energy above the lowest (eV)
1,C1-N2-C4-C5 156°; C6-C7-C8-C9 141°; N2 on C4 axial; C8 on C7 equatorial,0.000
2,C1-N2-C4-C5 59°; C6-C7-C8-C9 -94°,0.011
3,C1-N2-C4-C5 47°; C6-C7-C8-C9 24°,0.011
4,C1-N2-C4-C5 45°; C6-C7-C8-C9 143°,0.015
5,C1-N2-C4-C5 72°; C6-C7-C8-C9 -91°,0.016

**CN(C)[C@H]1CC[C@H]([C@@H]2CO2)CC1**

conformer,shape,energy above the lowest (eV)
1,C1-N2-C4-C5 163°; C6-C7-C8-C9 143°; N2 on C4 equatorial; C8 on C7 equatorial,0.000
2,C1-N2-C4-C5 59°; C6-C7-C8-C9 143°; N2 on C4 equatorial; C8 on C7 equatorial,0.000
3,C1-N2-C4-C5 -54°; C6-C7-C8-C9 19°; N2 on C4 equatorial; C8 on C7 equatorial,0.033
4,C1-N2-C4-C5 68°; C6-C7-C8-C9 144°,0.235
5,C1-N2-C4-C5 -75°; C6-C7-C8-C9 23°,0.253

**CN(C)[C@H]1CC[C@@H](CC#N)CC1**

conformer,shape,energy above the lowest (eV)
1,C1-N2-C4-C5 154°; C6-C7-C8-C9 62°; N2 on C4 axial; C8 on C7 equatorial,0.000
2,C1-N2-C4-C5 56°; C6-C7-C8-C9 -64°,0.042
3,C1-N2-C4-C5 57°; C6-C7-C8-C9 59°,0.045
4,C1-N2-C4-C5 -73°; C6-C7-C8-C9 59°,0.051
5,C1-N2-C4-C5 73°; C6-C7-C8-C9 -172°,0.062